Distorted molecules: calculated positions (Å) and forces (eV/Å, ±0.009); atoms in the order of the SMILES, hydrogens last

**C[C@@H](Cl)CF**

Energy above the relaxed shape: 0.973 eV

atom x y z Fx Fy Fz
C1 0.290 0.250 1.091 -4.603 -0.977 5.888
C2 -0.527 -0.250 0.005 0.264 -0.129 -2.083
Cl3 -2.022 0.694 -0.282 0.179 0.006 0.193
C4 0.325 -0.081 -1.234 -0.381 -0.289 -0.856
F5 1.459 -0.869 -1.102 -0.044 0.015 0.018
H6 1.076 -0.350 1.409 1.716 -0.856 -0.177
H7 0.417 1.278 1.181 0.673 1.697 -0.580
H8 -0.482 0.086 2.130 2.019 0.464 -2.506
H9 -0.840 -1.288 0.093 0.113 0.078 0.206
H10 0.641 0.956 -1.342 -0.028 0.002 0.021
H11 -0.210 -0.401 -2.125 0.092 -0.011 -0.125

**FC/C=C(/CF)C1CC1**

Energy above the relaxed shape: 4.505 eV

atom x y z Fx Fy Fz
F1 -1.204 2.628 1.086 1.481 -1.585 0.495
C2 -0.351 1.442 1.778 -10.257 -1.100 -2.166
C3 0.631 1.055 0.960 9.471 2.907 -0.616
C4 0.842 0.039 0.170 -5.334 -2.375 -0.456
C5 1.980 -0.327 -0.524 4.555 -2.557 -0.593
F6 2.364 -1.783 -0.140 -0.480 2.833 -0.110
C7 -0.238 -0.955 -0.115 -3.924 -1.875 -0.663
C8 -1.778 -0.611 -0.525 4.372 8.187 -0.038
C9 -0.928 -1.106 -1.559 3.745 1.034 -1.559
H10 -0.414 1.895 2.670 1.339 1.064 3.300
H11 -1.255 0.586 1.718 2.398 2.079 0.524
H12 1.720 1.691 1.103 -2.947 -1.321 -0.415
H13 2.786 0.347 -0.302 0.901 -0.202 0.308
H14 1.971 -0.493 -1.577 -0.783 0.334 -0.730
H15 -0.210 -1.899 0.485 0.258 0.920 -0.796
H16 -1.945 0.699 -0.524 0.243 -4.152 -0.023
H17 -2.550 -1.099 -0.172 -3.528 -2.562 1.829
H18 -0.368 -0.342 -2.317 -1.893 -1.944 1.646
H19 -1.122 -2.105 -1.952 0.386 0.316 0.063

**C=C[C@@H](O)OC/C=C/c1ccc(N)cc1**

Energy above the relaxed shape: 0.539 eV

atom x y z Fx Fy Fz
C1 -0.556 -2.811 4.118 -0.302 -0.702 0.712
C2 -1.289 -1.808 3.705 -0.129 1.998 -0.995
C3 -0.751 -0.540 3.047 0.468 -0.011 0.838
O4 -1.233 0.658 3.688 0.521 -1.276 1.183
O5 0.668 -0.581 3.085 -1.551 -0.859 0.717
C6 1.255 0.406 2.298 2.548 -0.059 0.614
C7 1.130 0.104 0.871 -1.634 3.227 -2.232
C8 0.539 1.007 -0.011 1.521 -2.980 1.868
C9 0.331 0.856 -1.417 0.765 -0.748 -1.395
C10 0.850 -0.239 -2.157 -0.569 0.347 0.188
C11 0.640 -0.353 -3.516 -0.151 0.340 -0.266
C12 -0.047 0.632 -4.231 -0.730 0.928 -0.185
N13 -0.217 0.599 -5.629 0.684 1.301 1.663
C14 -0.552 1.725 -3.521 0.181 0.761 0.332
C15 -0.324 1.844 -2.143 -0.461 0.072 -0.099
H16 0.492 -2.806 4.049 1.095 0.087 -0.183
H17 -1.012 -3.640 4.622 -0.169 -0.329 0.006
H18 -2.358 -1.789 3.765 -0.451 -0.195 0.209
H19 -1.107 -0.458 2.026 -0.022 0.046 -0.236
H20 -1.023 0.516 4.651 -0.344 0.366 -1.391
H21 0.896 1.388 2.575 -0.171 0.304 -0.123
H22 2.354 0.333 2.605 -1.267 0.344 -0.436
H23 1.548 -0.764 0.479 0.615 -1.565 -0.293
H24 0.178 1.872 0.427 -0.797 1.746 0.736
H25 1.379 -1.027 -1.653 0.150 -0.141 0.120
H26 1.002 -1.184 -4.078 0.363 -0.569 -0.075
H27 -0.965 1.155 -5.980 -0.347 0.181 -0.073
H28 -0.188 -0.290 -6.000 0.004 -1.954 -1.003
H29 -1.046 2.558 -4.047 0.190 -0.589 0.230
H30 -0.693 2.695 -1.568 -0.010 -0.073 -0.432